Reaction thermochemistry (computed, isolated molecules, 298.15 K, from a machine-learned potential, ±0.6 kcal/mol)

reaction,type,reaction enthalpy (kcal/mol),ΔG (kcal/mol)
ON=Cc1nnn[nH]1 + hydrogen ([H][H]) ⇌ ONCc1nnn[nH]1,hydrogenation of the C=N bond,-14.5,-6.3
ON=Cc1nnn[nH]1 + methane (C) ⇌ C=NO + Cc1nnn[nH]1,exchange of groups with methane,6.4,3.5
ON=Cc1nnon1 + methane (C) ⇌ C=NO + Cc1nnon1,exchange of groups with methane,1.3,-0.8
ON=Cc1nnon1 + hydrogen ([H][H]) ⇌ ONCc1nnon1,hydrogenation of the C=N bond,-16.5,-8.2
ON=Cc1nnsc1O + hydrogen ([H][H]) ⇌ ONCc1nnsc1O,hydrogenation of the C=N bond,-11.7,-3.1
ON=Cc1nnsc1O + methane (C) ⇌ C=NO + Cc1nnsc1O,exchange of groups with methane,13.3,10.0
ON=Cc1nnsn1 + hydrogen ([H][H]) ⇌ ONCc1nnsn1,hydrogenation of the C=N bond,-16.5,-8.0